# Calculated conformers (gas phase, atoms numbered as in the SMILES, hydrogens last, machine-learned potential, ±0.004 eV)

## C#C[C@H]1CN[C@H]2O[C@@H](S(C)(=O)=O)[C@H]3SCC[C@]123

conformer: shape | ΔE (eV)
- 1: O7-C8-S9-C10 -66° | 0.000
- 2: O7-C8-S9-C10 162° | 0.039
- 3: O7-C8-S9-C10 25° | 0.147
- 4: O7-C8-S9-C10 68° | 0.163

## C#C[C@H]1CN[C@H]2O[C@@H](S(C)(=O)=O)[C@@H]3SCC[C@]123

- 1: O7-C8-S9-C10 -60° | 0.000
- 2: O7-C8-S9-C10 -179° | 0.082
- 3: O7-C8-S9-C10 -24° | 0.086
- 4: O7-C8-S9-C10 -53° | 0.086
- 5: O7-C8-S9-C10 -179° | 0.109

## C#C[C@H]1CN[C@H]2OCC[C@]2(NN)C[C@@]1(OCC)C(F)F

- 1: C9-C10-N11-N12 -54°; C10-N11-N12-H32 104°; C13-C14-O15-C16 -58°; C14-O15-C16-C17 -166°; C13-C14-C18-F19 -58° | 0.000
- 2: C9-C10-N11-N12 -54°; C10-N11-N12-H32 102°; C13-C14-O15-C16 73°; C14-O15-C16-C17 -168°; C13-C14-C18-F19 -52° | 0.004
- 3: C9-C10-N11-N12 -65°; C10-N11-N12-H32 -151°; C13-C14-O15-C16 168°; C14-O15-C16-C17 164°; C13-C14-C18-F19 58° | 0.078
- 4: C9-C10-N11-N12 -42°; C10-N11-N12-H32 -150°; C13-C14-O15-C16 -75°; C14-O15-C16-C17 171°; C13-C14-C18-F19 -173° | 0.088
- 5: C9-C10-N11-N12 -54°; C10-N11-N12-H32 -141°; C13-C14-O15-C16 90°; C14-O15-C16-C17 -77°; C13-C14-C18-F19 -54° | 0.123

## C#C[C@H]1CN[C@H]2OCC[C@@]2(NN)C[C@]1(OCC)C(F)F

- 1: C9-C10-N11-N12 70°; C10-N11-N12-H32 88°; C13-C14-O15-C16 -176°; C14-O15-C16-C17 -177°; C13-C14-C18-F19 -57° | 0.000
- 2: C9-C10-N11-N12 -45°; C10-N11-N12-H32 91°; C13-C14-O15-C16 -27°; C14-O15-C16-C17 -161°; C13-C14-C18-F19 -60° | 0.095
- 3: C9-C10-N11-N12 71°; C10-N11-N12-H32 -81°; C13-C14-O15-C16 -56°; C14-O15-C16-C17 168°; C13-C14-C18-F19 -71° | 0.104
- 4: C9-C10-N11-N12 55°; C10-N11-N12-H32 156°; C13-C14-O15-C16 -63°; C14-O15-C16-C17 168°; C13-C14-C18-F19 45° | 0.151
- 5: C9-C10-N11-N12 -171°; C10-N11-N12-H32 80°; C13-C14-O15-C16 -177°; C14-O15-C16-C17 -165°; C13-C14-C18-F19 63° | 0.224